Conformers of C=CO[C@@H](/C=C/c1ccc(Cl)cc1)B(O)O, computed (isolated molecules, atoms numbered as in the SMILES, hydrogens last, ±0.4 kJ/mol)

| conformer | shape | ΔE (kJ/mol) |
| --- | --- | --- |
| 1 | C1-C2-O3-C4 -7°; C2-O3-C4-C5 80°; O3-C4-C5-C6 6°; C5-C6-C7-C8 166°; O3-C4-B14-O15 -2° | 0.00 |
| 2 | C1-C2-O3-C4 -5°; C2-O3-C4-C5 80°; O3-C4-C5-C6 8°; C5-C6-C7-C8 7°; O3-C4-B14-O15 -1° | 0.43 |
| 3 | C1-C2-O3-C4 -176°; C2-O3-C4-C5 75°; O3-C4-C5-C6 7°; C5-C6-C7-C8 -11°; O3-C4-B14-O15 -2° | 2.95 |